# Isomers of C9H14N4O (computed, isolated molecules, 298.15 K, ±0.2 kcal/mol)

isomer: ΔH relative to the lowest isomer listed (kcal/mol)
c1nnnn1CC[C@@H]1C[C@H]2CCO[C@@H]21: 26.8
c1nnnn1CC[C@@H]1C[C@@H]2CCO[C@@H]12: 25.1
c1nnnn1CC[C@@H]1C[C@@H]2CCO[C@H]12: 0.2
c1nnnn1CC[C@@H]1C[C@H]2CCO[C@H]21: 0.0